Calculated positions (Å), relaxed molecules. Atoms in the order of the SMILES, hydrogens last

N#Cc1ccc(/C=C/C(=O)CC2CCC2)cc1

32
N#Cc1ccc(/C=C/C(=O)CC2CCC2)cc1
N -4.720 -1.414 6.389
C -3.931 -1.265 5.554
C -2.958 -1.081 4.518
C -1.600 -1.223 4.801
C -0.669 -1.042 3.789
C -1.068 -0.722 2.487
C -0.038 -0.548 1.465
C -0.229 -0.301 0.161
C 0.935 -0.152 -0.753
O 2.079 -0.248 -0.355
C 0.609 0.119 -2.204
C 1.826 0.364 -3.059
C 1.622 0.775 -4.534
C 2.832 1.723 -4.386
C 2.626 1.669 -2.856
C -2.437 -0.581 2.221
C -3.374 -0.757 3.222
H -1.284 -1.472 5.803
H 0.384 -1.151 4.005
H 0.992 -0.631 1.796
H -1.218 -0.208 -0.270
H 0.025 -0.732 -2.573
H -0.069 0.980 -2.241
H 2.503 -0.489 -2.995
H 0.695 1.340 -4.653
H 1.663 -0.003 -5.293
H 2.780 2.693 -4.874
H 3.757 1.229 -4.676
H 3.499 1.629 -2.212
H 1.969 2.474 -2.520
H -2.772 -0.327 1.227
H -4.428 -0.646 3.014

O=C(O)/C=C/C=N\Cl

12
O=C(O)/C=C/C=N\Cl
O 1.839 0.193 -1.562
C 0.758 0.719 -1.503
O 0.321 1.617 -2.406
C -0.258 0.479 -0.455
C -0.014 -0.388 0.536
C -1.006 -0.631 1.568
N -0.965 -1.417 2.580
Cl 0.495 -2.329 2.747
H 1.030 1.723 -3.053
H -1.188 1.026 -0.526
H 0.930 -0.915 0.569
H -1.941 -0.079 1.505

N#C[C@H](N)C(=O)NCCN

20
N#C[C@H](N)C(=O)NCCN
N 0.466 4.248 1.627
C 0.684 3.246 1.092
C 0.928 2.034 0.288
N 0.425 2.133 -1.073
C 0.384 0.805 1.042
O 0.491 0.731 2.251
N -0.138 -0.136 0.242
C -0.620 -1.401 0.750
C -0.258 -2.512 -0.215
N -0.809 -2.207 -1.534
H 2.008 1.886 0.243
H 0.999 2.765 -1.615
H -0.514 2.511 -1.074
H -0.162 0.025 -0.753
H -0.174 -1.564 1.729
H -1.705 -1.365 0.883
H 0.827 -2.560 -0.308
H -0.599 -3.466 0.199
H -0.422 -2.822 -2.236
H -1.811 -2.353 -1.540